One bond to hydrogen stretched or pressed: calculated positions (bohr) and forces (hartree/bohr, ±0.00018); atoms in the order of the SMILES, hydrogens last

molecule	bond	relaxed length (bohr)	length (bohr)	force on H, away from its neighbour (hartree/bohr)	energy above the relaxed shape (hartree)
C[C@H](CCCl)OC(=O)CCl	C2–H14	2.057	2.263	-0.0518	0.0059

C[C@H](CCCl)OC(=O)CCl

atom	x (bohr)	y (bohr)	z (bohr)	Fx (hartree/bohr)	Fy (hartree/bohr)	Fz (hartree/bohr)
C1	1.198	3.912	0.351	-0.0017	-0.0005	0.0017
C2	0.521	1.209	0.987	-0.0333	-0.0008	0.0318
C3	2.785	-0.336	1.804	-0.0015	0.0000	0.0018
C4	2.158	-3.057	2.430	0.0007	-0.0001	0.0003
Cl5	0.104	-3.262	5.108	0.0000	-0.0004	0.0003
O6	-0.449	-0.051	-1.243	-0.0003	0.0008	0.0022
C7	-2.901	0.260	-1.734	-0.0004	0.0006	0.0004
O8	-4.315	1.605	-0.568	-0.0002	-0.0003	-0.0006
C9	-3.712	-1.241	-4.022	0.0001	0.0000	-0.0005
Cl10	-2.893	-4.487	-3.747	0.0000	0.0000	0.0000
H11	-0.465	4.945	-0.275	0.0002	-0.0001	0.0000
H12	1.952	4.847	2.024	-0.0001	0.0000	-0.0003
H13	2.628	3.963	-1.128	0.0002	-0.0002	-0.0005
H14	-1.101	1.150	2.564	0.0373	0.0012	-0.0359
H15	3.650	0.576	3.438	-0.0002	-0.0002	-0.0004
H16	4.175	-0.337	0.276	0.0000	0.0001	-0.0003
H17	1.192	-3.980	0.874	-0.0002	-0.0001	-0.0002
H18	3.849	-4.114	2.917	-0.0004	0.0002	-0.0002
H19	-5.745	-1.102	-4.209	0.0001	0.0000	0.0001
H20	-2.782	-0.509	-5.702	-0.0001	-0.0002	0.0004